**Calculated binding of pairs of molecules (gas phase, best geometry found, against the relaxed molecules far apart, ±0.4 kJ/mol)**

{"pair": "O=CCC(F)F with CSC", "binding_energy_kj_per_mol": 23}
{"pair": "C=CCCN=C with O", "binding_energy_kj_per_mol": 29}
{"pair": "C#CC1CC1 with CC#N", "binding_energy_kj_per_mol": 17}